Conformers (computed, gas phase, atoms numbered as in the SMILES, hydrogens last, machine-learned potential, ±0.4 kJ/mol)

**COC[C@H](CC(C)(C)C)C(=O)O**

| conformer | shape | energy above the lowest (kJ/mol) |
| --- | --- | --- |
| 1 | C1-O2-C3-C4 -174°; O2-C3-C4-C5 179°; C3-C4-C5-C6 165°; C4-C5-C6-C7 62°; C3-C4-C10-O11 65° | 0.0 |
| 2 | C1-O2-C3-C4 179°; O2-C3-C4-C5 -67°; C3-C4-C5-C6 160°; C4-C5-C6-C7 -65°; C3-C4-C10-O11 79° | 1.0 |
| 3 | C1-O2-C3-C4 70°; O2-C3-C4-C5 173°; C3-C4-C5-C6 162°; C4-C5-C6-C7 58°; C3-C4-C10-O11 74° | 1.9 |
| 4 | C1-O2-C3-C4 -73°; O2-C3-C4-C5 -61°; C3-C4-C5-C6 157°; C4-C5-C6-C7 -67°; C3-C4-C10-O11 84° | 3.0 |

**NNC#Cc1cc[nH]n1**

| conformer | shape | energy above the lowest (kJ/mol) |
| --- | --- | --- |
| 1 | H10-N1-N2-C3 -33° | 0.0 |
| 2 | H10-N1-N2-C3 84° | 1.1 |
| 3 | H10-N1-N2-C3 -89° | 11.2 |

**CC#C[C@H](CO)CCCl**

| conformer | shape | energy above the lowest (kJ/mol) |
| --- | --- | --- |
| 1 | C3-C4-C5-O6 -59°; C4-C5-O6-H16 58°; C3-C4-C7-C8 -57°; C4-C7-C8-Cl9 -64° | 0.0 |
| 2 | C3-C4-C5-O6 -65°; C4-C5-O6-H16 60°; C3-C4-C7-C8 176°; C4-C7-C8-Cl9 58° | 2.8 |
| 3 | C3-C4-C5-O6 -60°; C4-C5-O6-H16 57°; C3-C4-C7-C8 -61°; C4-C7-C8-Cl9 180° | 4.5 |
| 4 | C3-C4-C5-O6 -59°; C4-C5-O6-H16 57°; C3-C4-C7-C8 -61°; C4-C7-C8-Cl9 180° | 4.6 |
| 5 | C3-C4-C5-O6 55°; C4-C5-O6-H16 -52°; C3-C4-C7-C8 -178°; C4-C7-C8-Cl9 61° | 6.8 |

**CC(=O)C[C@H](Br)CCc1cccs1**

| conformer | shape | energy above the lowest (kJ/mol) |
| --- | --- | --- |
| 1 | C1-C2-C4-C5 140°; C2-C4-C5-Br6 -68°; C4-C5-C7-C8 -176°; C5-C7-C8-C9 177°; C7-C8-C9-C10 105° | 0.0 |
| 2 | C1-C2-C4-C5 -42°; C2-C4-C5-Br6 -60°; C4-C5-C7-C8 -175°; C5-C7-C8-C9 59°; C7-C8-C9-C10 74° | 0.0 |
| 3 | C1-C2-C4-C5 -43°; C2-C4-C5-Br6 -61°; C4-C5-C7-C8 -62°; C5-C7-C8-C9 -52°; C7-C8-C9-C10 117° | 0.9 |
| 4 | C1-C2-C4-C5 -43°; C2-C4-C5-Br6 -60°; C4-C5-C7-C8 -65°; C5-C7-C8-C9 -56°; C7-C8-C9-C10 -67° | 2.3 |
| 5 | C1-C2-C4-C5 140°; C2-C4-C5-Br6 -69°; C4-C5-C7-C8 56°; C5-C7-C8-C9 178°; C7-C8-C9-C10 -100° | 2.6 |

**Cc1nnccc1OCC(C)(C)C**

| conformer | shape | energy above the lowest (kJ/mol) |
| --- | --- | --- |
| 1 | C6-C7-O8-C9 0°; C7-O8-C9-C10 -179°; O8-C9-C10-C11 60° | 0.0 |
| 2 | C6-C7-O8-C9 3°; C7-O8-C9-C10 -103°; O8-C9-C10-C11 -177° | 9.6 |

**C[Si](C)(C)N1CCC[C@H]1S(=O)(=O)NC1(O)NCCCN1**

| conformer | shape | energy above the lowest (kJ/mol) |
| --- | --- | --- |
| 1 | C1-Si2-N5-C6 -70°; C8-C9-S10-O11 180°; C9-S10-N13-C14 -79°; S10-N13-C14-O15 -62°; N13-C14-O15-H38 42°; hydrogen bond O15-H···O11 1.92 Å | 0.0 |
| 2 | C1-Si2-N5-C6 166°; C8-C9-S10-O11 -48°; C9-S10-N13-C14 118°; S10-N13-C14-O15 46°; N13-C14-O15-H38 -60°; N13 on C14 equatorial; O15 on C14 axial; hydrogen bond O15-H···O12 1.99 Å | 2.4 |
| 3 | C1-Si2-N5-C6 -175°; C8-C9-S10-O11 -67°; C9-S10-N13-C14 -110°; S10-N13-C14-O15 -175°; N13-C14-O15-H38 92°; N13 on C14 equatorial; O15 on C14 axial; hydrogen bond N20-H···O12 2.13 Å | 4.7 |
| 4 | C1-Si2-N5-C6 -170°; C8-C9-S10-O11 -53°; C9-S10-N13-C14 99°; S10-N13-C14-O15 -66°; N13-C14-O15-H38 22°; hydrogen bond N16-H···O12 2.10 Å | 6.3 |
| 5 | C1-Si2-N5-C6 160°; C8-C9-S10-O11 -46°; C9-S10-N13-C14 -124°; S10-N13-C14-O15 57°; N13-C14-O15-H38 -60°; hydrogen bond O15-H···O11 1.97 Å | 7.2 |